## Calculated conformers (gas phase, atoms numbered as in the SMILES, hydrogens last, machine-learned potential, ±0.1 kcal/mol)

### CC(C)N(C1CCCCC1)[C@@H]1C[C@H]2NCC[C@H]2S1

conformer  shape                                                                          ΔE (kcal/mol)
1          C1-C2-N4-C5 54°; C2-N4-C5-C6 -99°; C2-N4-C11-C12 48°; N4 on C5 equatorial      0.00
2          C1-C2-N4-C5 -72°; C2-N4-C5-C6 134°; C2-N4-C11-C12 48°; N4 on C5 equatorial     0.71
3          C1-C2-N4-C5 -164°; C2-N4-C5-C6 166°; C2-N4-C11-C12 -133°; N4 on C5 equatorial  2.69
4          C1-C2-N4-C5 62°; C2-N4-C5-C6 -105°; C2-N4-C11-C12 -43°; N4 on C5 equatorial    3.22
5          C1-C2-N4-C5 70°; C2-N4-C5-C6 41°; C2-N4-C11-C12 -131°; N4 on C5 equatorial     3.65

### O=C(F)CB(O)O

conformer  shape                                                                                                  ΔE (kcal/mol)
1          O1-C2-C4-B5 0°; C2-C4-B5-O6 180°; C4-B5-O6-H10 -180°; C4-B5-O7-H11 0°; hydrogen bond O7-H···O1 1.97 Å  0.00
2          O1-C2-C4-B5 102°; C2-C4-B5-O6 175°; C4-B5-O6-H10 179°; C4-B5-O7-H11 -179°                              5.47

11
O=C(F)CB(O)O conformer 1, 0.00 kcal/mol
O -1.922 0.913 0.345
C -1.607 -0.157 -0.070
F -2.567 -1.032 -0.416
C -0.242 -0.711 -0.279
B 0.956 0.258 0.106
O 2.208 -0.238 -0.074
O 0.782 1.509 0.588
H -0.164 -1.017 -1.325
H -0.172 -1.646 0.282
H 2.882 0.395 0.179
H -0.154 1.727 0.666

11
O=C(F)CB(O)O conformer 2, 5.47 kcal/mol
O -0.454 -2.441 0.954
C 0.312 -1.582 0.684
F 1.319 -1.279 1.539
C 0.356 -0.703 -0.514
B -0.215 0.748 -0.237
O -0.106 1.643 -1.257
O -0.779 0.997 0.973
H 1.385 -0.608 -0.859
H -0.228 -1.168 -1.306
H -0.467 2.513 -1.084
H -1.124 1.880 1.107

### C=C(C)/C(CCC(C)=O)=N\O

conformer  shape                                                                                         ΔE (kcal/mol)
1          C1-C2-C4-C5 67°; C2-C4-C5-C6 175°; C4-C5-C6-C7 -68°; C5-C6-C7-C8 152°; C4-N10-O11-H24 -179°   0.00
2          C1-C2-C4-C5 64°; C2-C4-C5-C6 -176°; C4-C5-C6-C7 69°; C5-C6-C7-C8 -152°; C4-N10-O11-H24 178°   0.02
3          C1-C2-C4-C5 63°; C2-C4-C5-C6 63°; C4-C5-C6-C7 59°; C5-C6-C7-C8 55°; C4-N10-O11-H24 179°       0.74
4          C1-C2-C4-C5 101°; C2-C4-C5-C6 -56°; C4-C5-C6-C7 81°; C5-C6-C7-C8 -156°; C4-N10-O11-H24 -178°  0.90
5          C1-C2-C4-C5 -79°; C2-C4-C5-C6 69°; C4-C5-C6-C7 58°; C5-C6-C7-C8 55°; C4-N10-O11-H24 -180°     1.32

### CO/C(CCc1ccccc1)=N/CCC(C)=O

conformer  shape                                                                                         ΔE (kcal/mol)
1          C1-O2-C3-C4 -177°; O2-C3-C4-C5 73°; C3-C4-C5-C6 62°; C4-C5-C6-C7 73°; C3-N12-C13-C14 120°     0.00
2          C1-O2-C3-C4 -177°; O2-C3-C4-C5 74°; C3-C4-C5-C6 64°; C4-C5-C6-C7 -87°; C3-N12-C13-C14 -178°   1.48
3          C1-O2-C3-C4 178°; O2-C3-C4-C5 -64°; C3-C4-C5-C6 -59°; C4-C5-C6-C7 99°; C3-N12-C13-C14 178°    1.52
4          C1-O2-C3-C4 177°; O2-C3-C4-C5 -85°; C3-C4-C5-C6 -178°; C4-C5-C6-C7 87°; C3-N12-C13-C14 -174°  3.26
5          C1-O2-C3-C4 -177°; O2-C3-C4-C5 89°; C3-C4-C5-C6 177°; C4-C5-C6-C7 -87°; C3-N12-C13-C14 -102°  3.35

### CN([C@@H]1CCOC1)[C@H](Cl)Nc1nn(C(N)=O)nc1Cl

conformer  shape                                                                                              ΔE (kcal/mol)
1          C1-N2-C3-C4 75°; C1-N2-C8-Cl9 75°; N2-C8-N10-C11 -163°; C8-N10-C11-N12 29°; N12-N13-C14-N15 -180°  0.00
2          C1-N2-C3-C4 -72°; C1-N2-C8-Cl9 62°; N2-C8-N10-C11 -165°; C8-N10-C11-N12 25°; N12-N13-C14-N15 0°    0.96
3          C1-N2-C3-C4 51°; C1-N2-C8-Cl9 -77°; N2-C8-N10-C11 -39°; C8-N10-C11-N12 132°; N12-N13-C14-N15 179°  1.29
4          C1-N2-C3-C4 -73°; C1-N2-C8-Cl9 58°; N2-C8-N10-C11 -86°; C8-N10-C11-N12 12°; N12-N13-C14-N15 2°     1.42
5          C1-N2-C3-C4 72°; C1-N2-C8-Cl9 64°; N2-C8-N10-C11 -63°; C8-N10-C11-N12 -23°; N12-N13-C14-N15 179°   1.53

### CC(C)[C@@]12CCCN[C@@]1(C#N)[C@@H](CO)C[C@@H]2/C=N/[C@@H]1OC[C@@H]1C

conformer  shape                                                                                                                                                                                                                ΔE (kcal/mol)
1          C1-C2-C4-C5 50°; C9-C12-C13-O14 -72°; C12-C13-O14-H41 174°; C15-C16-C17-N18 136°; C17-N18-C19-O20 -5°; C2 on C4 axial; C16 on C4 equatorial; C10 on C9 axial; C12 on C9 equatorial                                   0.00
2          C1-C2-C4-C5 49°; C9-C12-C13-O14 -171°; C12-C13-O14-H41 -177°; C15-C16-C17-N18 7°; C17-N18-C19-O20 -9°; C2 on C4 axial; C16 on C4 equatorial; C10 on C9 axial; C12 on C9 equatorial                                   0.41
3          C1-C2-C4-C5 163°; C9-C12-C13-O14 48°; C12-C13-O14-H41 -53°; C15-C16-C17-N18 144°; C17-N18-C19-O20 -5°; C2 on C4 axial; C16 on C4 equatorial; C10 on C9 axial; C12 on C9 equatorial; hydrogen bond O14-H···N8 2.08 Å  3.14
4          C1-C2-C4-C5 48°; C9-C12-C13-O14 -166°; C12-C13-O14-H41 -68°; C15-C16-C17-N18 135°; C17-N18-C19-O20 -133°; C2 on C4 axial; C16 on C4 equatorial; C10 on C9 axial; C12 on C9 equatorial                                3.18
5          C1-C2-C4-C5 -79°; C9-C12-C13-O14 92°; C12-C13-O14-H41 87°; C15-C16-C17-N18 164°; C17-N18-C19-O20 0°; C2 on C4 axial; C16 on C4 equatorial; C10 on C9 axial; C12 on C9 equatorial                                     3.60